Geometry, calculated (isolated molecules, Å, at the energy minimum)

N#Cc1csc(Cc2ccccc2)n1, C11H8N2S:

Rotational constants (GHz): 1.351, 0.338, 0.302

22
N#Cc1csc(Cc2ccccc2)n1 C11H8N2S
H -0.942 0.739 -2.135
C -0.689 1.188 2.392
N -0.120 -2.183 -0.949
C -0.782 0.977 -0.012
C 0.072 -0.954 -1.329
C -0.314 3.119 1.006
H -1.936 -0.388 -1.210
H -1.085 -0.650 1.353
C -0.409 2.547 2.268
H -0.765 0.738 3.371
C 2.117 -2.235 -1.589
H 3.103 -2.616 -1.787
C 1.060 -4.299 -0.748
S 1.679 -0.614 -1.885
C 1.038 -2.911 -1.096
H -0.428 2.784 -1.112
C -0.500 2.335 -0.130
C -0.970 0.116 -1.240
N 1.108 -5.424 -0.480
C -0.874 0.408 1.258
H -0.097 4.172 0.903
H -0.266 3.152 3.151

CN(C)c1cncc2c1CC2, C9H12N2:

Rotational constants (GHz): 1.808, 1.013, 0.666

23
CN(C)c1cncc2c1CC2 C9H12N2
H 1.783 3.005 1.109
H 1.714 -1.902 -0.610
C 1.269 1.640 -0.605
H -0.802 -3.321 -1.427
C 1.010 -1.541 -1.370
C -0.083 1.816 1.011
H -0.659 -3.134 0.331
C 0.196 0.819 0.093
H -1.323 2.413 2.704
H 2.280 1.239 -0.550
H 0.560 3.685 0.015
C 0.955 2.766 0.444
H 1.373 -0.594 -1.756
C -1.002 -2.652 -0.594
N -0.336 -1.391 -0.848
C -0.515 -0.380 0.089
H 1.046 1.909 -1.637
H 0.990 -2.254 -2.192
C -1.066 1.662 1.969
C -1.481 -0.449 1.118
N -1.751 0.513 2.006
H -2.078 -2.507 -0.531
H -2.082 -1.341 1.229

CC(=O)c1cocc1[N+](=O)[O-], C6H5NO4:

Rotational constants (GHz): 1.537, 1.102, 0.666

16
CC(=O)c1cocc1[N+](=O)[O-] C6H5NO4
O -1.362 -1.862 0.140
C -1.578 1.624 0.395
H -2.588 1.985 0.423
C -1.052 0.394 0.174
C 1.404 -1.623 -0.793
H 0.988 -2.453 -0.227
C 1.535 -0.427 0.104
H 0.731 -1.430 -1.626
N -1.876 -0.766 -0.032
O -3.043 -0.572 -0.342
C 0.581 1.806 0.595
O 2.589 -0.139 0.632
C 0.377 0.492 0.309
H 2.393 -1.888 -1.152
O -0.584 2.496 0.650
H 1.486 2.363 0.753

COC(=O)[C@@H]1CCC[C@@H](SCc2ccoc2)C1, C13H18O3S:

Rotational constants (GHz): 0.623, 0.255, 0.207

35
COC(=O)[C@@H]1CCC[C@@H](SCc2ccoc2)C1 C13H18O3S
O 1.804 -2.337 -3.379
C -0.124 -1.144 0.520
C -1.076 -0.602 2.811
C 0.759 4.434 -0.183
C 1.036 -1.283 -2.994
H -2.193 -0.996 -2.582
H 0.566 0.605 -0.559
H -1.010 0.208 -2.091
C 0.309 2.618 1.216
H -1.115 -0.948 3.844
C -0.437 0.781 2.748
H 0.536 -1.835 -0.006
H 0.337 5.144 0.523
H -0.935 -3.815 -2.369
H 0.565 0.749 3.183
O 0.900 3.181 2.103
O 0.157 3.147 -0.014
H 0.537 4.729 -1.202
H -2.108 -0.544 2.456
C 1.060 -3.454 -3.160
H 1.479 -0.309 -3.101
C -0.328 1.256 1.305
H -1.324 1.332 0.862
C -0.299 -1.608 1.966
H 1.496 0.199 0.875
C 0.480 0.257 0.470
H 1.529 -4.386 -3.415
H 0.701 -1.733 2.392
H -1.009 1.498 3.336
C -0.152 -3.133 -2.650
C -1.273 -0.847 -2.016
S -1.741 -1.253 -0.308
H -0.782 -2.586 1.984
H 1.833 4.374 -0.025
C -0.175 -1.700 -2.544